Electron affinities of radicals, calculated (gas phase, 298.15 K, ±0.03 eV):

radical: anion; electron affinity (eV)
C=CC[N]C=Cc1ccc(C(F)(F)F)cc1: C=CC[N-]C=Cc1ccc(C(F)(F)F)cc1; 2.158